Conformers of Cc1cccc([Si@](C)(CF)CC(N)=O)n1 (calculated, gas phase, atoms numbered as in the SMILES, hydrogens last, ±0.4 kJ/mol):

conformer,shape,ΔE (kJ/mol)
1,C5-C6-Si7-C8 56°; C6-Si7-C9-F10 61°; C6-Si7-C11-C12 78°; Si7-C11-C12-N13 -85°; C11-C12-N13-H29 169°; hydrogen bond N13-H···N15 2.11 Å,0.0
2,C5-C6-Si7-C8 89°; C6-Si7-C9-F10 -58°; C6-Si7-C11-C12 -91°; Si7-C11-C12-N13 77°; C11-C12-N13-H29 -16°; hydrogen bond N13-H···N15 2.08 Å,3.4
3,C5-C6-Si7-C8 41°; C6-Si7-C9-F10 180°; C6-Si7-C11-C12 -70°; Si7-C11-C12-N13 87°; C11-C12-N13-H29 -17°; hydrogen bond N13-H···N15 2.19 Å,5.6
4,C5-C6-Si7-C8 -112°; C6-Si7-C9-F10 -81°; C6-Si7-C11-C12 31°; Si7-C11-C12-N13 75°; C11-C12-N13-H29 -171°,8.1
5,C5-C6-Si7-C8 -97°; C6-Si7-C9-F10 -174°; C6-Si7-C11-C12 -83°; Si7-C11-C12-N13 -103°; C11-C12-N13-H29 -179°,9.0